**Isomers (computed, gas phase, 298.15 K, ±1 kJ/mol)**

C18H31N3O2

isomer: relative enthalpy (kJ/mol)
CCC[C@@H](C)c1ccc(N[C@@H](CCOCCO)C2CCC2)nn1: 0.0
CCC[C@@H](C)c1ccc(N[C@H](CCOCCO)C2CCC2)nn1: 8.6

C9H12O3

CC(=O)C/C=C\C(=O)C[C@@H]1CO1: 4.1
CC(=O)C/C=C/C(=O)C[C@@H]1CO1: 0.0

C13H15NO2

C=CC[C@@H]1CC[C@H]1c1ccc([N+](=O)[O-])cc1: 0.0
C=CC[C@@H]1CC[C@@H]1c1ccc([N+](=O)[O-])cc1: 6.7

C10H18BClO4S2

C[C@@H]1S[C@@H]2C[C@H](B(O)O)CO[C@@]2(C)[C@]1(Cl)[C@H](O)S: 42.7
C[C@@H]1S[C@H]2C[C@@H](B(O)O)CO[C@@]2(C)[C@@]1(Cl)[C@H](O)S: 0.0
C[C@@H]1S[C@@H]2C[C@@H](B(O)O)CO[C@]2(C)[C@@]1(Cl)[C@@H](O)S: 27.9
C[C@@H]1S[C@@H]2C[C@@H](B(O)O)CO[C@@]2(C)[C@]1(Cl)[C@@H](O)S: 36.1

C11H11NO4

O=C(O)C/C(O)=C/C(=O)Cc1ccncc1: 0.0
O=C(O)C/C(O)=C\C(=O)Cc1ccncc1: 22.1

C8H13FO

CC(=O)[C@@H]1CCC[C@H](F)C1: 3.8
CC(=O)[C@@H]1CCC[C@@H](F)C1: 0.0

C10H14Si

[SiH3][C@@H]1CC[C@H]1c1ccccc1: 0.0
[SiH3][C@@H]1CC[C@@H]1c1ccccc1: 2.4

C13H22Si

C[Si](C)(C)[C@H]1C=C[C@@H](C2CCC2)C=C1: 0.0
C[Si](C)(C)[C@H]1C=C[C@H](C2CCC2)C=C1: 0.7